# Computed bonds broken and formed (gas phase, 298.15 K, bond dissociation enthalpies in kJ/mol, ±2 kJ/mol)

CSCCCC=O + bromine (BrBr) → CSCCBr + O=CCBr; broken C-C in CSCCCC=O 345.0, Br-Br in bromine (BrBr) 192.5; formed C-Br in CSCCBr 294.4, C-Br in O=CCBr 256.4; ΔH 537.5 - 550.8 = -13.3 kJ/mol